**Electron affinities of radicals (calculated, gas phase, 298.15 K, ±1.9 kJ/mol)**

radical: anion; electron affinity (kJ/mol)
C[C](N)C(=O)OCO: C[C-](N)C(=O)OCO; 121.6
CC([NH])C(=O)OCO: CC([NH-])C(=O)OCO; 131.7